Conformers (calculated, isolated molecules, atoms numbered as in the SMILES, hydrogens last, machine-learned potential, ±0.004 eV)

CN(C)C[C@H](Cc1ccccc1)C(=O)NCS

{"conformer": "1", "shape": "C1-N2-C4-C5 64°; N2-C4-C5-C6 -176°; C4-C5-C6-C7 67°; C5-C6-C7-C8 70°; C4-C5-C13-O14 163°; hydrogen bond N15-H···N2 1.94 Å", "energy_above_the_lowest_ev": 0.000}
{"conformer": "2", "shape": "C1-N2-C4-C5 -67°; N2-C4-C5-C6 -56°; C4-C5-C6-C7 179°; C5-C6-C7-C8 -83°; C4-C5-C13-O14 57°", "energy_above_the_lowest_ev": 0.096}
{"conformer": "3", "shape": "C1-N2-C4-C5 170°; N2-C4-C5-C6 -54°; C4-C5-C6-C7 -60°; C5-C6-C7-C8 -92°; C4-C5-C13-O14 25°", "energy_above_the_lowest_ev": 0.134}
{"conformer": "4", "shape": "C1-N2-C4-C5 139°; N2-C4-C5-C6 57°; C4-C5-C6-C7 176°; C5-C6-C7-C8 -77°; C4-C5-C13-O14 -133°; hydrogen bond N15-H···N2 2.07 Å", "energy_above_the_lowest_ev": 0.144}

CN(C)C[C@H](N)C(=O)NCCc1ccccc1

{"conformer": "1", "shape": "C1-N2-C4-C5 -72°; N2-C4-C5-N6 -54°; C4-C5-N6-H27 155°; C4-C5-C7-O8 -73°; C5-C7-N9-C10 -164°; hydrogen bond N6-H···N2 2.28 Å; hydrogen bond N9-H···N6 2.13 Å", "energy_above_the_lowest_ev": 0.000}
{"conformer": "2", "shape": "C1-N2-C4-C5 -72°; N2-C4-C5-N6 -56°; C4-C5-N6-H27 155°; C4-C5-C7-O8 -72°; C5-C7-N9-C10 -175°; hydrogen bond N6-H···N2 2.30 Å", "energy_above_the_lowest_ev": 0.059}
{"conformer": "3", "shape": "C1-N2-C4-C5 -73°; N2-C4-C5-N6 -57°; C4-C5-N6-H27 38°; C4-C5-C7-O8 -75°; C5-C7-N9-C10 -178°", "energy_above_the_lowest_ev": 0.064}
{"conformer": "4", "shape": "C1-N2-C4-C5 -161°; N2-C4-C5-N6 44°; C4-C5-N6-H27 93°; C4-C5-C7-O8 -47°; C5-C7-N9-C10 176°; hydrogen bond N6-H···N2 2.27 Å; hydrogen bond N9-H···N6 2.13 Å", "energy_above_the_lowest_ev": 0.088}